Geometry, computed (gas phase, Å, at the energy minimum):

C#CCC/C(O)=C\c1ccncc1, C11H11NO

Rotational constants (GHz): 1.233, 0.459, 0.346

24
C11H11NO
H -4.6497 -0.0617 -1.3206
C 2.7741 1.0173 1.8879
H 2.2124 1.2673 -0.7645
C -2.6335 0.1601 1.2010
H 0.7016 1.1406 0.1295
H 1.9079 -1.6435 -2.4851
H -0.2563 -1.6469 -2.2119
N -3.7797 0.2233 0.5198
H -2.6921 0.4102 2.2526
C 1.1247 -0.4779 -1.1885
C 1.5591 0.5778 -0.2286
H -2.5720 -0.7305 -2.4734
H 1.7119 -0.7401 1.4822
H 3.4273 2.6626 3.3029
C -3.7162 -0.1046 -0.7741
C 3.1165 1.8963 2.6377
H -0.5440 -0.2747 1.2826
C -2.5491 -0.4816 -1.4211
C -0.1199 -0.9335 -1.4044
H 3.2024 -0.5622 0.5792
O 2.1978 -0.9446 -1.8926
C -1.3452 -0.5269 -0.7119
C -1.4146 -0.2099 0.6468
C 2.3367 -0.0171 0.9547

C=C(C)/C=C(/O)CC(=O)OC, C8H12O3

Rotational constants (GHz): 1.829, 0.574, 0.490

23
C8H12O3
C -1.0865 1.9301 -0.7373
H -0.8216 -0.6482 -0.0326
O 2.0894 0.1228 -1.4772
C 0.8173 0.3078 -1.0312
C -1.1977 3.1959 0.0656
H 0.2309 -3.5816 2.9266
H 1.4336 -3.9890 1.6688
H 0.9530 2.3250 -1.4136
C 0.9472 -1.7633 0.3858
C 0.2821 1.5358 -1.0927
C -2.1764 1.2536 -1.1234
H 1.7241 -2.6165 2.7516
C 0.9616 -3.1881 2.2306
H -0.7271 4.0235 -0.4677
O 0.2223 -2.3316 1.3465
C 0.1020 -0.9184 -0.5331
H -3.1649 1.5804 -0.8312
O 2.1400 -1.9428 0.2637
H 2.4485 -0.6631 -1.0380
H -0.1567 -1.5620 -1.3799
H -2.1056 0.3800 -1.7557
H -2.2372 3.4544 0.2550
H -0.6783 3.0955 1.0192

C=C(C)/C=C(\O)CC(=O)OC, C8H12O3

Rotational constants (GHz): 2.810, 0.470, 0.430

23
C8H12O3
H 3.5429 -3.6423 0.8040
O 0.1309 0.8534 -1.3637
C 0.0794 0.6078 -0.0281
C -1.0153 0.8296 0.7185
C 3.1782 -3.0023 0.0102
O 2.5196 -1.9113 0.6732
C 1.3702 0.1523 0.6008
H 0.8498 0.3165 -1.7316
C 2.0022 -0.9961 -0.1412
H -3.6512 1.8960 -1.2714
H 3.9989 -2.6290 -0.5958
C -3.2683 1.5232 1.2339
H -0.9050 0.6360 1.7777
C -2.6198 1.5702 -1.1527
H -4.2531 1.8782 0.9658
O 2.0611 -1.0704 -1.3501
C -2.3274 1.3152 0.2983
H -3.0676 1.3455 2.2817
H 1.2207 -0.1145 1.6417
H -2.4599 0.6724 -1.7469
H -1.9572 2.3326 -1.5578
H 2.0963 0.9705 0.5575
H 2.4745 -3.5333 -0.6239

C=C(C)/C=C(/O)CCC(=O)O, C8H12O3

Rotational constants (GHz): 2.187, 0.544, 0.478

23
C8H12O3
C 0.6782 1.9585 0.9296
H -1.9592 -4.3291 -0.3958
H 2.0802 0.4503 1.5411
O -2.1632 -3.3854 -0.4203
O 1.8493 -1.4958 0.1492
H 0.5370 -0.9750 -1.9824
H -0.7882 3.3938 0.3460
H -0.2316 0.5031 -1.4544
H -1.5909 -0.9338 0.2140
C 1.1162 2.7860 1.8949
O 0.0199 -3.3404 -0.8786
C -0.4329 2.4169 0.0261
H 1.4566 -2.2322 -0.3384
C 0.0606 -0.4871 -1.1296
H -1.9999 -1.0742 -1.4780
C -1.0171 -2.7474 -0.6939
H 1.9169 2.4948 2.5603
C 1.2991 0.6430 0.8144
C 1.0679 -0.3873 -0.0201
H -0.0957 2.5067 -1.0071
H 0.6800 3.7650 2.0333
H -1.2784 1.7282 0.0431
C -1.2049 -1.2588 -0.7534

C=C(C)/C=C(\O)Cc1ccc(C)cc1, C13H16O

Rotational constants (GHz): 1.251, 0.344, 0.306

30
C13H16O
C 0.4983 -3.0408 -0.0782
H 0.8863 5.2031 1.0334
C -1.0935 1.0395 -0.3172
H -0.0594 1.3519 -2.1681
O -2.1585 -2.4001 -1.1825
H -1.9125 0.9784 1.6620
H 2.5326 -2.4280 0.1561
H 2.0857 -2.7935 -1.4995
H -0.4890 2.7921 2.5284
C -0.3921 2.4818 1.4957
C -1.1975 1.4596 1.0068
H 1.3661 3.1637 -1.3030
C -0.1126 -1.7076 -0.1621
C 0.5411 3.1145 0.6760
C -0.1599 1.6689 -1.1377
C -0.1682 -4.1365 0.3182
H 0.3179 -5.1018 0.3419
H 2.3449 4.2843 0.6832
C -1.9367 -0.0887 -0.8350
C 1.9483 -3.1089 -0.4648
H -1.7046 -3.2508 -1.1294
H 1.5673 4.1431 2.2613
C -1.3224 -1.4496 -0.6837
C 0.6461 2.6899 -0.6479
H -2.1575 0.0548 -1.8952
C 1.3841 4.2457 1.1933
H -2.9014 -0.1061 -0.3224
H 0.4883 -0.8596 0.1365
H -1.1869 -4.0849 0.6796
H 2.3457 -4.1145 -0.3456

C=C(C)C/C(O)=C/C(F)(F)F, C7H9F3O

Rotational constants (GHz): 1.743, 0.615, 0.552

20
C7H9F3O
H 2.0023 -0.0897 -0.9614
H 0.9860 -2.3570 1.5722
H -1.3166 -0.4151 -2.6276
C 0.6408 -0.8582 0.4516
O 1.1649 -2.0830 0.6677
C 0.5320 1.9554 -1.5902
F -1.6908 -0.4004 2.9645
H -1.9051 1.1829 -2.1511
H 0.8701 -1.2717 -1.5883
C 0.0735 0.7098 -1.4562
C -0.3750 -0.4727 2.7276
F 0.0025 -1.7311 3.0612
C -1.3280 0.3217 -1.8226
C -0.0437 -0.1151 1.3320
H -1.8394 -0.1382 -0.9762
H -0.1014 2.7473 -1.9652
C 0.9543 -0.3939 -0.9435
H 1.5514 2.2097 -1.3337
H -0.3898 0.8590 1.0238
F 0.2123 0.3403 3.6157